Conformers, calculated (isolated molecules, atoms numbered as in the SMILES, hydrogens last, ±0.1 kcal/mol):

**CN(C=O)[C@]1(C)CN[C@H](O[C@H]2CC[C@H]3CCNC[C@H]3C2)[C@@]1(C)C=O**

conformer: shape, relative energy (kcal/mol)
1: C1-N2-C3-O4 163°; C1-N2-C5-C6 -74°; N8-C9-O10-C11 96°; C9-O10-C11-C12 174°; C9-C21-C23-O24 45°; O10 on C11 equatorial; C15 on C14 axial; C18 on C19 equatorial; C13 on C14 equatorial; C20 on C19 axial, 0.00
2: C1-N2-C3-O4 8°; C1-N2-C5-C6 -28°; N8-C9-O10-C11 66°; C9-O10-C11-C12 69°; C9-C21-C23-O24 16°, 4.05
3: C1-N2-C3-O4 -5°; C1-N2-C5-C6 161°; N8-C9-O10-C11 63°; C9-O10-C11-C12 66°; C9-C21-C23-O24 -148°, 5.71
4: C1-N2-C3-O4 -6°; C1-N2-C5-C6 -67°; N8-C9-O10-C11 103°; C9-O10-C11-C12 175°; C9-C21-C23-O24 41°, 5.82
5: C1-N2-C3-O4 -169°; C1-N2-C5-C6 -35°; N8-C9-O10-C11 73°; C9-O10-C11-C12 87°; C9-C21-C23-O24 17°, 6.80

**CN(C=O)[C@]1(C)CN[C@H](O[C@@H]2CC[C@@H]3CCNC[C@H]3C2)[C@]1(C)C=O**

1: C1-N2-C3-O4 -2°; C1-N2-C5-C6 -76°; N8-C9-O10-C11 81°; C9-O10-C11-C12 -80°; C9-C21-C23-O24 -86°; O10 on C11 axial; C15 on C14 equatorial; C18 on C19 equatorial; C13 on C14 equatorial; C20 on C19 equatorial, 0.00
2: C1-N2-C3-O4 4°; C1-N2-C5-C6 -45°; N8-C9-O10-C11 127°; C9-O10-C11-C12 -143°; C9-C21-C23-O24 122°; O10 on C11 axial; C15 on C14 equatorial; C18 on C19 equatorial; C13 on C14 equatorial; C20 on C19 equatorial, 0.75
3: C1-N2-C3-O4 -166°; C1-N2-C5-C6 -36°; N8-C9-O10-C11 101°; C9-O10-C11-C12 -68°; C9-C21-C23-O24 159°; O10 on C11 axial; C15 on C14 equatorial; C18 on C19 equatorial; C13 on C14 equatorial; C20 on C19 equatorial, 1.04
4: C1-N2-C3-O4 -166°; C1-N2-C5-C6 -37°; N8-C9-O10-C11 59°; C9-O10-C11-C12 180°; C9-C21-C23-O24 157°; O10 on C11 axial; C15 on C14 equatorial; C18 on C19 equatorial; C13 on C14 equatorial; C20 on C19 equatorial, 1.37
5: C1-N2-C3-O4 9°; C1-N2-C5-C6 84°; N8-C9-O10-C11 104°; C9-O10-C11-C12 -68°; C9-C21-C23-O24 116°, 4.77

**CN(C=O)[C@]1(C)CN[C@@H](O[C@H]2CC[C@@H]3CCNC[C@H]3C2)[C@]1(C)C=O**

1: C1-N2-C3-O4 174°; C1-N2-C5-C6 119°; N8-C9-O10-C11 -141°; C9-O10-C11-C12 80°; C9-C21-C23-O24 94°; O10 on C11 equatorial; C15 on C14 equatorial; C18 on C19 equatorial; C13 on C14 equatorial; C20 on C19 equatorial, 0.00
2: C1-N2-C3-O4 0°; C1-N2-C5-C6 -37°; N8-C9-O10-C11 -85°; C9-O10-C11-C12 155°; C9-C21-C23-O24 142°; O10 on C11 equatorial; C15 on C14 equatorial; C18 on C19 equatorial; C13 on C14 equatorial; C20 on C19 equatorial, 0.21
3: C1-N2-C3-O4 1°; C1-N2-C5-C6 -37°; N8-C9-O10-C11 -98°; C9-O10-C11-C12 63°; C9-C21-C23-O24 140°; O10 on C11 equatorial; C15 on C14 equatorial; C18 on C19 equatorial; C13 on C14 equatorial; C20 on C19 equatorial, 1.70
4: C1-N2-C3-O4 -2°; C1-N2-C5-C6 164°; N8-C9-O10-C11 -93°; C9-O10-C11-C12 152°; C9-C21-C23-O24 1°; O10 on C11 equatorial; C15 on C14 equatorial; C18 on C19 equatorial; C13 on C14 equatorial; C20 on C19 equatorial, 2.30
5: C1-N2-C3-O4 174°; C1-N2-C5-C6 131°; N8-C9-O10-C11 -153°; C9-O10-C11-C12 77°; C9-C21-C23-O24 -20°; O10 on C11 equatorial; C15 on C14 equatorial; C18 on C19 equatorial; C13 on C14 equatorial; C20 on C19 equatorial, 2.80

**CC(C)(C)N(c1cccnn1)[C@H](O)c1cnno1**

1: C1-C2-N5-C6 -178°; C2-N5-C6-C7 -85°; C2-N5-C12-O13 -66°; N5-C12-O13-H32 -51°; N5-C12-C14-C15 135°; hydrogen bond O13-H···N11 2.01 Å, 0.00
2: C1-C2-N5-C6 -58°; C2-N5-C6-C7 -91°; C2-N5-C12-O13 -68°; N5-C12-O13-H32 -49°; N5-C12-C14-C15 -97°; hydrogen bond O13-H···N11 2.01 Å, 3.16
3: C1-C2-N5-C6 -31°; C2-N5-C6-C7 -47°; C2-N5-C12-O13 -85°; N5-C12-O13-H32 -64°; N5-C12-C14-C15 -32°; hydrogen bond O13-H···N11 2.04 Å, 3.85
4: C1-C2-N5-C6 -22°; C2-N5-C6-C7 78°; C2-N5-C12-O13 66°; N5-C12-O13-H32 58°; N5-C12-C14-C15 123°; hydrogen bond O13-H···N11 2.04 Å, 4.36

**CC(C)(C)/C=C/OCc1ccco1**

1: C1-C2-C5-C6 -121°; C5-C6-O7-C8 1°; C6-O7-C8-C9 179°; O7-C8-C9-C10 104°, 0.00
2: C1-C2-C5-C6 -120°; C5-C6-O7-C8 0°; C6-O7-C8-C9 -70°; O7-C8-C9-C10 -43°, 0.41
3: C1-C2-C5-C6 -121°; C5-C6-O7-C8 0°; C6-O7-C8-C9 -180°; O7-C8-C9-C10 1°, 0.48
4: C1-C2-C5-C6 -121°; C5-C6-O7-C8 -3°; C6-O7-C8-C9 -74°; O7-C8-C9-C10 120°, 0.59
5: C1-C2-C5-C6 0°; C5-C6-O7-C8 3°; C6-O7-C8-C9 77°; O7-C8-C9-C10 -114°, 0.62

**O=[N+]([O-])CSCO**

1: O1-N2-C4-S5 -68°; N2-C4-S5-C6 82°; C4-S5-C6-O7 -86°; S5-C6-O7-H12 61°; hydrogen bond O7-H···O1 1.99 Å, 0.00
2: O1-N2-C4-S5 -98°; N2-C4-S5-C6 -65°; C4-S5-C6-O7 -43°; S5-C6-O7-H12 87°; hydrogen bond O7-H···O3 2.18 Å, 0.69
3: O1-N2-C4-S5 106°; N2-C4-S5-C6 84°; C4-S5-C6-O7 62°; S5-C6-O7-H12 62°, 0.74
4: O1-N2-C4-S5 -158°; N2-C4-S5-C6 -91°; C4-S5-C6-O7 48°; S5-C6-O7-H12 41°; hydrogen bond O7-H···O3 2.16 Å, 1.38
5: O1-N2-C4-S5 -93°; N2-C4-S5-C6 179°; C4-S5-C6-O7 64°; S5-C6-O7-H12 59°, 5.29